## Computed conformers (gas phase, atoms numbered as in the SMILES, hydrogens last, ±0.4 kJ/mol)

### Cc1nc(OC(=O)c2n[nH]nc2CS(C)(=O)=O)oc1OC(F)(F)F

conformer: shape | energy above the lowest (kJ/mol)
1: N3-C4-O5-C6 101°; C4-O5-C6-O7 -1°; O5-C6-C8-N9 -9°; N11-C12-C13-S14 87°; C12-C13-S14-C15 -72° | 0.0
2: N3-C4-O5-C6 -106°; C4-O5-C6-O7 1°; O5-C6-C8-N9 7°; N11-C12-C13-S14 -87°; C12-C13-S14-C15 72° | 0.2
3: N3-C4-O5-C6 100°; C4-O5-C6-O7 0°; O5-C6-C8-N9 5°; N11-C12-C13-S14 -102°; C12-C13-S14-C15 -130° | 2.0
4: N3-C4-O5-C6 106°; C4-O5-C6-O7 -1°; O5-C6-C8-N9 -8°; N11-C12-C13-S14 95°; C12-C13-S14-C15 153° | 4.2
5: N3-C4-O5-C6 -100°; C4-O5-C6-O7 -1°; O5-C6-C8-N9 -13°; N11-C12-C13-S14 91°; C12-C13-S14-C15 -71° | 14.6

### N=C(CN)OCc1ccc([N+](=O)[O-])cc1

1: N1-C2-C3-N4 9°; C2-C3-N4-H19 -157°; N1-C2-O5-C6 -2°; C2-O5-C6-C7 -80°; O5-C6-C7-C8 -66°; hydrogen bond N1-H···N4 2.27 Å | 0.0
2: N1-C2-C3-N4 -11°; C2-C3-N4-H19 156°; N1-C2-O5-C6 -5°; C2-O5-C6-C7 -81°; O5-C6-C7-C8 -73°; hydrogen bond N1-H···N4 2.27 Å | 0.1
3: N1-C2-C3-N4 10°; C2-C3-N4-H19 -157°; N1-C2-O5-C6 2°; C2-O5-C6-C7 -177°; O5-C6-C7-C8 34°; hydrogen bond N1-H···N4 2.28 Å | 2.0
4: N1-C2-C3-N4 9°; C2-C3-N4-H19 -158°; N1-C2-O5-C6 1°; C2-O5-C6-C7 179°; O5-C6-C7-C8 -70°; hydrogen bond N1-H···N4 2.28 Å | 2.8
5: N1-C2-C3-N4 10°; C2-C3-N4-H19 -158°; N1-C2-O5-C6 1°; C2-O5-C6-C7 -179°; O5-C6-C7-C8 -90°; hydrogen bond N1-H···N4 2.28 Å | 3.0

### CO/C(CCC(C)=O)=N\CCC(=O)O

1: C1-O2-C3-C4 -1°; O2-C3-C4-C5 -177°; C3-C4-C5-C6 -177°; C4-C5-C6-C7 -175°; C3-N9-C10-C11 -166°; hydrogen bond O14-H···N9 1.76 Å | 0.0
2: C1-O2-C3-C4 5°; O2-C3-C4-C5 -177°; C3-C4-C5-C6 67°; C4-C5-C6-C7 -147°; C3-N9-C10-C11 179° | 2.5
3: C1-O2-C3-C4 5°; O2-C3-C4-C5 -175°; C3-C4-C5-C6 67°; C4-C5-C6-C7 -148°; C3-N9-C10-C11 -178° | 6.0
4: C1-O2-C3-C4 2°; O2-C3-C4-C5 -179°; C3-C4-C5-C6 -179°; C4-C5-C6-C7 -178°; C3-N9-C10-C11 175° | 6.2
5: C1-O2-C3-C4 0°; O2-C3-C4-C5 -179°; C3-C4-C5-C6 179°; C4-C5-C6-C7 -180°; C3-N9-C10-C11 -177° | 7.9

### N[C@H]1C[C@H](C(=O)NC2CCCCC2)CC[C@H]1CCO

1: H20-N1-C2-C3 63°; C3-C4-C5-O6 -63°; C4-C5-N7-C8 178°; C5-N7-C8-C9 -81°; C15-C16-C17-C18 -71°; N1 on C2 axial; C5 on C4 equatorial; C17 on C16 equatorial; N7 on C8 equatorial | 0.0
2: H20-N1-C2-C3 -56°; C3-C4-C5-O6 127°; C4-C5-N7-C8 -173°; C5-N7-C8-C9 -158°; C15-C16-C17-C18 44°; N1 on C2 axial; C5 on C4 equatorial; C17 on C16 equatorial; N7 on C8 equatorial | 13.6
3: H20-N1-C2-C3 171°; C3-C4-C5-O6 -57°; C4-C5-N7-C8 178°; C5-N7-C8-C9 -78°; C15-C16-C17-C18 -68° | 17.0
4: H20-N1-C2-C3 -59°; C3-C4-C5-O6 113°; C4-C5-N7-C8 -12°; C5-N7-C8-C9 -100°; C15-C16-C17-C18 -179°; N1 on C2 axial; C5 on C4 equatorial; C17 on C16 equatorial; N7 on C8 equatorial | 21.6
5: H20-N1-C2-C3 167°; C3-C4-C5-O6 -75°; C4-C5-N7-C8 -174°; C5-N7-C8-C9 -158°; C15-C16-C17-C18 -179° | 22.8